## Computed isomers (gas phase, 298.15 K)

### C13H16NO2PS (±0.03 eV)

isomer: enthalpy above the lowest of these (eV)
C=C[C@@H](S/C=C/c1ccc([N+](=O)[O-])cc1)P(C)C: 0.000
C=C[C@@H](S/C=C/P(C)C)c1ccc([N+](=O)[O-])cc1: 0.125

### C6H9BO3 (±0.009 eV)

O=C[C@@H]1C[C@H]1/C=C/B(O)O: 0.000
O=C[C@@H]1C[C@H]1/C=C\B(O)O: 0.063
O=C[C@@H]1C[C@@H]1/C=C/B(O)O: 0.092
O=C[C@@H]1C[C@@H]1/C=C\B(O)O: 0.149

### C11H22N2O2 (±0.011 eV)

CO[C@@H]1CC[C@@H](C(N)=O)CC[C@@H]1N(C)C: 0.000
CO[C@@H]1CC[C@H](C(N)=O)CC[C@H]1N(C)C: 0.030
CO[C@@H]1CC[C@H](C(N)=O)CC[C@@H]1N(C)C: 0.035
CO[C@@H]1CC[C@@H](C(N)=O)CC[C@H]1N(C)C: 0.040

### C16H25N3O2S (±0.04 eV)

O=S(=O)(N[C@@]12CCCCCC[C@H]1CCCC2)c1cnccn1: 0.000
CCOCC[C@@H]1[C@H](C=O)Cc2c(C)cnnc2SC[C@@H]1NC: 1.442

### C12H15F (±0.01 eV)

F[C@@H]1CC[C@@H](Cc2ccccc2)C1: 0.000
F[C@@H]1CC[C@H](Cc2ccccc2)C1: 0.002

### C11H16N2O2 (±0.03 eV)

COc1ccc(NC(=O)NC(C)C)cc1: 0.000
CCOc1c(CN)ccc(C)c1C(N)=O: 0.071
COC[C@@H](C)c1cccc(NC(C)=O)n1: 0.107
CN(C)CC(=O)Nc1cccc(CO)c1: 0.500
COc1cccc(NC(=O)CN(C)C)c1: 0.734
C=CN1CCC[C@@]2(C(C)=O)[C@@H](C(N)=O)[C@@H]12: 1.194